**Heats of reaction (calculated, gas phase, 298.15 K, from a machine-learned potential, ±0.6 kcal/mol)**

{"reaction": "CS(=O)(=O)CCCCBr + ClCl (chlorine) = CS(=O)(=O)CCC(Cl)CBr + Cl (hydrogen chloride)", "type": "chlorination of a saturated carbon", "heat_of_reaction_kcal_per_mol": -29.2}
{"reaction": "CS(=O)(=O)CCCCBr + Cl (hydrogen chloride) = CS(=O)(=O)CCCCCl + Br (hydrogen bromide)", "type": "exchange of bromine for chlorine", "heat_of_reaction_kcal_per_mol": 2.3}
{"reaction": "CS(=O)(=O)CCCCBr + N (ammonia) = CS(=O)(=O)CCCCN + Br (hydrogen bromide)", "type": "exchange of bromine for amino", "heat_of_reaction_kcal_per_mol": 6.2}
{"reaction": "CS(=O)(=O)CCCCBr = C=CCCS(C)(=O)=O + Br (hydrogen bromide)", "type": "loss of hydrogen bromide", "heat_of_reaction_kcal_per_mol": 18.2}